Computed positions (Å) and forces (eV/Å, ±0.009), distorted molecules. Atoms in the order of the SMILES, hydrogens last

## Cc1ccc(CC(=O)/C=C(\O)Cl)cc1

Energy above the relaxed shape: 3.215 eV

atom x y z Fx Fy Fz
C1 -2.703 2.337 1.886 0.022 -0.011 -0.015
C2 -1.946 1.414 0.972 0.011 0.018 -0.001
C3 -1.047 1.923 0.031 -0.025 0.019 0.005
C4 -0.359 1.081 -0.830 0.020 -0.008 0.001
C5 -0.551 -0.301 -0.774 0.008 0.003 0.059
C6 0.231 -1.208 -1.694 0.052 -0.064 0.084
C7 1.703 -1.125 -1.368 0.521 1.018 -1.561
O8 2.475 -0.519 -2.126 -1.205 -0.520 0.440
C9 2.159 -1.734 -0.141 -11.853 -1.029 -2.538
C10 3.207 -1.817 0.395 15.116 3.921 -1.200
O11 4.371 -1.020 -0.552 -2.061 -1.373 1.608
Cl12 4.106 -2.328 1.610 0.316 -1.232 2.256
C13 -1.441 -0.813 0.163 0.003 -0.005 0.008
C14 -2.131 0.036 1.024 -0.011 -0.004 0.004
H15 -2.054 3.118 2.278 -0.001 -0.003 -0.003
H16 -3.521 2.824 1.354 -0.005 0.003 -0.006
H17 -3.128 1.792 2.726 -0.008 -0.004 0.012
H18 -0.884 2.992 -0.025 0.002 -0.016 0.000
H19 0.339 1.494 -1.546 0.010 0.008 -0.008
H20 -0.108 -2.237 -1.571 -0.011 -0.017 0.008
H21 0.107 -0.914 -2.734 0.041 -0.004 0.015
H22 1.476 -2.244 0.516 -1.511 -0.133 -0.326
H23 3.852 -0.673 -1.342 0.567 -0.551 1.161
H24 -1.602 -1.881 0.221 0.001 -0.013 0.003
H25 -2.820 -0.382 1.747 0.003 -0.001 -0.004

Bond to hydrogen, length, relaxed length, force on H away from its neighbour:
C1–H15 1.088 1.088 -0.004
C1–H16 1.091 1.091 0.008
C1–H17 1.088 1.088 0.014
C3–H18 1.083 1.083 -0.015
C4–H19 1.082 1.082 0.015
C6–H20 1.090 1.090 0.020
C6–H21 1.088 1.088 -0.020
C9–H22 1.076 1.076 0.823
O11–H23 1.007 1.007 -1.393
C13–H24 1.082 1.082 0.013
C14–H25 1.083 1.083 -0.004

## C=C(/C=C/[C@H]1CO1)C1CC1

Energy above the relaxed shape: 0.380 eV

atom x y z Fx Fy Fz
C1 1.126 2.388 0.655 -0.466 -0.895 -0.535
C2 0.643 1.240 0.116 0.929 0.154 0.543
C3 0.882 -0.057 0.815 -0.170 2.637 0.304
C4 0.350 -1.197 0.460 0.082 -2.161 -0.366
C5 0.586 -2.457 1.220 -0.125 1.721 0.511
C6 -0.365 -3.547 1.141 -2.097 -1.208 1.836
O7 0.835 -3.609 0.467 1.388 -0.947 -1.013
C8 -0.036 1.200 -1.205 1.232 -1.626 -0.493
C9 -1.528 1.213 -1.257 -0.425 -1.634 -1.555
C10 -0.755 2.350 -1.782 0.153 -0.431 -0.678
H11 1.025 3.305 0.103 -0.015 0.280 0.057
H12 1.621 2.411 1.613 0.034 -0.050 0.031
H13 1.424 0.038 1.745 0.190 -0.146 0.090
H14 -0.175 -1.302 -0.477 -0.259 0.008 -0.047
H15 1.179 -2.339 2.131 -0.081 -0.148 -0.236
H16 -0.523 -4.238 2.043 0.436 0.960 -1.411
H17 -1.254 -3.434 0.516 0.221 -0.006 0.139
H18 0.473 0.510 -1.933 -0.633 0.734 0.780
H19 -2.006 0.524 -1.970 0.285 0.484 0.307
H20 -2.052 1.280 -0.358 -0.612 0.358 1.330
H21 -0.715 2.473 -2.841 0.041 0.207 -0.362
H22 -0.740 3.201 -1.196 -0.111 1.708 0.769

Bond to hydrogen, length, relaxed length, force on H away from its neighbour:
C1–H11 1.075 1.080 0.211
C1–H12 1.079 1.082 0.042
C3–H13 1.081 1.086 0.160
C4–H14 1.079 1.084 0.166
C5–H15 1.093 1.085 -0.257
C6–H16 1.147 1.082 -1.748
C6–H17 1.093 1.083 -0.260
C8–H18 1.125 1.083 -1.242
C9–H19 1.101 1.079 -0.626
C9–H20 1.043 1.080 1.477
C10–H21 1.067 1.079 0.385
C10–H22 1.033 1.079 1.841

## C=C[C@H]1C=C1CCl

Energy above the relaxed shape: 8.685 eV

atom x y z Fx Fy Fz
C1 -2.635 -0.305 -0.846 6.749 -0.280 1.914
C2 -0.953 -0.466 -0.811 -13.409 1.666 1.984
C3 -0.419 -0.749 0.363 -3.733 6.778 3.892
C4 0.663 -1.378 0.721 9.117 4.954 -0.127
C5 0.981 0.094 0.424 1.251 -6.583 1.308
C6 2.122 1.230 0.210 -14.308 1.900 2.242
Cl7 3.489 0.749 0.428 12.793 -4.290 1.014
H8 -2.894 -0.335 -1.872 -1.192 0.369 -0.473
H9 -3.214 -0.144 0.118 0.651 -0.228 -1.764
H10 -0.764 -0.670 -1.708 2.841 -1.736 -6.963
H11 -0.822 -0.201 1.236 -2.077 -1.094 -0.569
H12 1.203 -2.205 0.913 1.158 -2.728 0.454
H13 1.747 1.684 -0.638 0.195 1.117 -2.198
H14 1.814 1.882 1.061 -0.034 0.154 -0.714

Bond to hydrogen, length, relaxed length, force on H away from its neighbour:
C1–H8 1.059 1.080 0.740
C1–H9 1.136 1.083 -1.861
C2–H10 0.939 1.086 7.600
C3–H11 1.107 1.089 -0.234
C4–H12 1.006 1.074 2.950
C6–H13 1.032 1.087 2.226
C6–H14 1.115 1.087 -0.445

## c1ccc(-c2ccn[nH]2)cc1

Energy above the relaxed shape: 6.330 eV

atom x y z Fx Fy Fz
C1 2.881 -0.850 0.233 3.902 -2.785 -1.517
C2 1.916 -1.672 0.744 -2.251 3.603 -1.600
C3 0.506 -1.294 0.636 3.691 -1.017 0.184
C4 0.165 -0.211 -0.037 -1.056 5.465 0.845
C5 -1.294 0.385 0.088 7.431 5.263 -2.251
C6 -1.783 1.811 -0.128 -4.364 -11.613 0.978
C7 -3.230 1.382 -0.181 8.797 9.319 -0.134
N8 -3.395 0.234 -0.062 -4.239 -12.784 0.094
N9 -2.223 -0.447 -0.034 -3.534 -5.473 0.538
C10 1.293 0.662 -0.425 -9.824 3.643 -4.256
C11 2.468 0.209 -0.549 5.687 1.121 0.497
H12 4.084 -1.123 0.033 -3.473 0.308 1.218
H13 1.997 -2.606 1.045 1.361 -3.968 1.982
H14 -0.156 -1.812 1.219 -1.689 -1.575 0.994
H15 -1.207 2.567 -0.125 3.511 5.577 -0.017
H16 -3.873 2.094 -0.258 -4.719 3.640 -0.418
H17 -2.108 -1.610 -0.050 -0.895 4.679 0.169
H18 0.908 1.663 -1.225 1.278 -2.896 2.829
H19 3.173 0.905 -0.990 0.385 -0.506 -0.136

Bond to hydrogen, length, relaxed length, force on H away from its neighbour:
C1–H12 1.250 1.080 -3.605
C2–H13 0.985 1.081 4.482
C3–H14 1.023 1.083 2.457
C6–H15 0.950 1.074 6.564
C7–H16 0.962 1.076 5.879
N9–H17 1.169 1.004 -4.746
C10–H18 1.338 1.081 -4.226
C11–H19 1.084 1.081 -0.019

## O=C(C[C@H]1CO1)OC(=O)C[C@H]1CO1

Energy above the relaxed shape: 1.313 eV

atom x y z Fx Fy Fz
O1 1.166 0.072 -3.398 4.389 -4.423 -17.574
C2 0.917 0.299 -2.407 -4.995 5.684 19.779
C3 0.947 1.697 -1.641 0.323 -0.665 -1.089
C4 1.877 1.721 -0.457 -0.078 -0.260 -0.230
C5 1.563 2.519 0.725 0.005 -0.020 0.004
O6 1.398 1.098 0.737 0.019 0.036 0.017
O7 0.592 -0.718 -1.400 0.069 -0.636 -0.369
C8 -0.456 -0.611 -0.525 0.547 0.081 -0.667
O9 -1.349 0.174 -0.664 -0.305 0.124 0.064
C10 -0.337 -1.639 0.559 0.007 0.026 0.060
C11 -1.484 -1.559 1.521 0.029 0.004 -0.026
C12 -2.675 -2.380 1.340 0.007 0.036 0.030
O13 -1.687 -2.724 2.319 -0.005 -0.027 0.024
H14 1.298 2.382 -2.409 0.042 0.281 0.096
H15 -0.053 1.987 -1.327 -0.029 -0.242 -0.130
H16 2.919 1.506 -0.666 0.024 0.012 0.027
H17 0.639 3.082 0.742 -0.020 0.012 0.005
H18 2.364 2.888 1.351 -0.004 0.006 -0.010
H19 -0.291 -2.628 0.103 -0.009 0.001 0.001
H20 0.614 -1.473 1.066 0.001 -0.003 0.012
H21 -1.584 -0.625 2.060 -0.011 -0.006 -0.005
H22 -2.727 -3.050 0.492 0.000 -0.016 -0.019
H23 -3.620 -2.045 1.744 -0.005 -0.006 -0.002

Bond to hydrogen, length, relaxed length, force on H away from its neighbour:
C3–H14 1.087 1.087 0.123
C3–H15 1.088 1.088 -0.075
C4–H16 1.084 1.084 0.015
C5–H17 1.082 1.082 0.023
C5–H18 1.081 1.081 -0.007
C10–H19 1.090 1.090 -0.002
C10–H20 1.090 1.090 0.006
C11–H21 1.083 1.083 -0.007
C12–H22 1.082 1.082 0.025
C12–H23 1.081 1.081 0.002

## [N-]=[N+]=N/C=C/c1ccc(N)cc1

Energy above the relaxed shape: 6.591 eV

atom x y z Fx Fy Fz
N1 -4.962 1.158 2.984 0.360 -0.952 -0.097
N2 -4.368 0.673 2.144 0.367 1.096 -2.083
N3 -3.888 0.428 0.971 -3.775 0.099 1.816
C4 -2.568 0.369 0.893 1.401 3.491 12.197
C5 -1.804 0.176 -0.022 3.363 -3.213 -10.206
C6 -0.346 -0.046 -0.176 -0.601 -1.189 -4.228
C7 0.623 0.238 0.677 -9.198 2.842 5.529
C8 1.872 0.089 0.609 6.300 -0.162 -0.017
C9 2.358 -0.352 -0.552 5.112 -2.226 -8.817
N10 3.891 -0.583 -0.951 -4.260 2.104 17.895
C11 1.565 -0.625 -1.840 -1.106 -1.023 4.255
C12 0.199 -0.565 -1.388 -1.714 -1.184 -4.443
H13 -1.851 0.750 1.897 -2.545 -1.134 -1.750
H14 -2.531 -0.031 -0.889 1.945 -0.107 -0.036
H15 0.042 0.639 1.567 1.886 -0.063 -0.102
H16 2.455 0.489 1.388 1.095 -0.103 0.738
H17 4.393 0.192 -0.306 -0.941 -2.551 -2.520
H18 4.063 -0.525 -1.775 2.174 1.452 -12.590
H19 1.938 -1.217 -2.861 -0.965 1.960 3.172
H20 -0.569 -0.955 -2.169 1.103 0.862 1.285

Bond to hydrogen, length, relaxed length, force on H away from its neighbour:
C4–H13 1.291 1.083 -3.109
C5–H14 1.150 1.085 -1.183
C7–H15 1.136 1.081 -1.067
C8–H16 1.052 1.082 1.114
N10–H17 1.126 1.006 -3.618
N10–H18 0.844 1.006 12.838
C11–H19 1.238 1.082 -3.845
C12–H20 1.163 1.082 -1.881